# Calculated conformers (isolated molecules, atoms numbered as in the SMILES, hydrogens last, ±0.004 eV)

## N#CCc1ccc(CCl)cc1

{"conformer": "1", "shape": "C2-C3-C4-C5 109°; C6-C7-C8-Cl9 91°", "energy_above_the_lowest_ev": 0.000}
{"conformer": "2", "shape": "C2-C3-C4-C5 90°; C6-C7-C8-Cl9 -90°", "energy_above_the_lowest_ev": 0.014}

## N#CCc1ccc([SiH3])cc1

{"conformer": "1", "shape": "C2-C3-C4-C5 90°", "energy_above_the_lowest_ev": 0.000}
{"conformer": "2", "shape": "C2-C3-C4-C5 89°", "energy_above_the_lowest_ev": 0.000}

## N#Cc1ccc(-c2ccc([C@@H]3CO3)cc2)cc1

{"conformer": "1", "shape": "C5-C6-C7-C8 -141°; C9-C10-C11-C12 49°", "energy_above_the_lowest_ev": 0.000}
{"conformer": "2", "shape": "C5-C6-C7-C8 -38°; C9-C10-C11-C12 50°", "energy_above_the_lowest_ev": 0.001}

## N#Cc1ccc(-c2ccc(CC(=O)O)cc2)cc1

{"conformer": "1", "shape": "C5-C6-C7-C8 -142°; C9-C10-C11-C12 -75°; C10-C11-C12-O13 92°; C11-C12-O14-H25 177°", "energy_above_the_lowest_ev": 0.000}
{"conformer": "2", "shape": "C5-C6-C7-C8 -142°; C9-C10-C11-C12 102°; C10-C11-C12-O13 5°; C11-C12-O14-H25 -179°", "energy_above_the_lowest_ev": 0.011}
{"conformer": "3", "shape": "C5-C6-C7-C8 -39°; C9-C10-C11-C12 95°; C10-C11-C12-O13 9°; C11-C12-O14-H25 -179°", "energy_above_the_lowest_ev": 0.013}

## N#Cc1ccc(-c2ccc(CO)cc2)cc1

{"conformer": "1", "shape": "C5-C6-C7-C8 37°; C9-C10-C11-O12 -43°; C10-C11-O12-H23 -59°", "energy_above_the_lowest_ev": 0.000}
{"conformer": "2", "shape": "C5-C6-C7-C8 -142°; C9-C10-C11-O12 -19°; C10-C11-O12-H23 174°", "energy_above_the_lowest_ev": 0.030}

## NCc1ccc(-c2ccc(C(F)(F)F)cc2)cc1

{"conformer": "1", "shape": "H19-N1-C2-C3 -177°; N1-C2-C3-C4 42°; C5-C6-C7-C8 -38°; C9-C10-C11-F12 26°", "energy_above_the_lowest_ev": 0.000}
{"conformer": "2", "shape": "H19-N1-C2-C3 57°; N1-C2-C3-C4 83°; C5-C6-C7-C8 -142°; C9-C10-C11-F12 80°", "energy_above_the_lowest_ev": 0.009}
{"conformer": "3", "shape": "H19-N1-C2-C3 57°; N1-C2-C3-C4 -96°; C5-C6-C7-C8 -37°; C9-C10-C11-F12 177°", "energy_above_the_lowest_ev": 0.010}